# Conformers (calculated, gas phase, atoms numbered as in the SMILES, hydrogens last, ±0.004 eV)

## CC(C)[C@@H]1CO[C@@H](C)C1

{"conformer": "1", "shape": "C1-C2-C4-C5 177°", "relative_energy_ev": 0.000}
{"conformer": "2", "shape": "C1-C2-C4-C5 -62°", "relative_energy_ev": 0.040}
{"conformer": "3", "shape": "C1-C2-C4-C5 63°", "relative_energy_ev": 0.063}
{"conformer": "4", "shape": "C1-C2-C4-C5 -65°", "relative_energy_ev": 0.083}

## CC(C)[C@@H]1CO[C@H](C)C1

{"conformer": "1", "shape": "C1-C2-C4-C5 -60°", "relative_energy_ev": 0.000}
{"conformer": "2", "shape": "C1-C2-C4-C5 -177°", "relative_energy_ev": 0.029}
{"conformer": "3", "shape": "C1-C2-C4-C5 51°", "relative_energy_ev": 0.037}
{"conformer": "4", "shape": "C1-C2-C4-C5 -166°", "relative_energy_ev": 0.067}
{"conformer": "5", "shape": "C1-C2-C4-C5 -59°", "relative_energy_ev": 0.074}

## Cc1cccc([C@@H](C)[C@@H]2CCCOCC2)c1S(N)(=O)=O

{"conformer": "1", "shape": "C5-C6-C7-C8 -19°; C6-C7-C9-C10 -73°; C6-C16-S17-N18 -129°; C16-S17-N18-H42 -118°", "relative_energy_ev": 0.000}
{"conformer": "2", "shape": "C5-C6-C7-C8 -23°; C6-C7-C9-C10 -65°; C6-C16-S17-N18 -129°; C16-S17-N18-H42 118°", "relative_energy_ev": 0.090}
{"conformer": "3", "shape": "C5-C6-C7-C8 -56°; C6-C7-C9-C10 -177°; C6-C16-S17-N18 125°; C16-S17-N18-H42 121°", "relative_energy_ev": 0.107}
{"conformer": "4", "shape": "C5-C6-C7-C8 -28°; C6-C7-C9-C10 -66°; C6-C16-S17-N18 115°; C16-S17-N18-H42 -108°", "relative_energy_ev": 0.111}
{"conformer": "5", "shape": "C5-C6-C7-C8 -62°; C6-C7-C9-C10 57°; C6-C16-S17-N18 -53°; C16-S17-N18-H42 -104°", "relative_energy_ev": 0.137}